Calculated acidities of OC1COC2CNCCC2C1 (gas phase, 298.15 K, machine-learned potential, ±2 kJ/mol)

| ion formed | atom | deprotonation enthalpy (kJ/mol) |
| --- | --- | --- |
| [O-]C1COC2CNCCC2C1 | O | 1548.1 |
| OC1COC2C[N-]CCC2C1 | N | 1607.9 |